Conformers of C[C@]12CC[C@H]([Si](C)(C)C)[C@@H](O)[C@H]1[C@H]([N+](=O)[O-])CCCO2, computed (isolated molecules, atoms numbered as in the SMILES, hydrogens last, from a machine-learned potential, ±0.004 eV):

conformer	shape	relative energy (eV)
1	C4-C5-Si6-C7 68°; C5-C10-O11-H39 75°; C12-C13-N14-O15 -54°; C1 on C2 equatorial; O20 on C2 axial; Si6 on C5 axial; O11 on C10 axial; C13 on C12 equatorial; hydrogen bond O11-H···O20 1.96 Å	0.000
2	C4-C5-Si6-C7 155°; C5-C10-O11-H39 180°; C12-C13-N14-O15 145°; C1 on C2 axial; O20 on C2 equatorial; Si6 on C5 equatorial; O11 on C10 equatorial; C13 on C12 axial	0.035
3	C4-C5-Si6-C7 40°; C5-C10-O11-H39 49°; C12-C13-N14-O15 116°; C1 on C2 axial; O20 on C2 equatorial; Si6 on C5 equatorial; O11 on C10 equatorial; C13 on C12 axial; hydrogen bond O11-H···O15 2.16 Å	0.094
4	C4-C5-Si6-C7 -69°; C5-C10-O11-H39 94°; C12-C13-N14-O15 -75°; hydrogen bond O11-H···O20 2.08 Å	0.110
5	C4-C5-Si6-C7 -68°; C5-C10-O11-H39 -66°; C12-C13-N14-O15 -54°	0.158